**Computed conformers (isolated molecules, atoms numbered as in the SMILES, hydrogens last, from a machine-learned potential, ±0.1 kcal/mol)**

O=C(/C=C/[C@@H](O)C(=O)O)CCO

conformer,shape,energy above the lowest (kcal/mol)
1,O1-C2-C3-C4 0°; C3-C4-C5-O6 -3°; C4-C5-O6-H16 120°; C4-C5-C7-O8 -120°; C5-C7-O9-H17 -179°; hydrogen bond O6-H···O8 2.05 Å; hydrogen bond O12-H···O1 2.14 Å,0.00
2,O1-C2-C3-C4 -179°; C3-C4-C5-O6 129°; C4-C5-O6-H16 120°; C4-C5-C7-O8 -116°; C5-C7-O9-H17 180°; hydrogen bond O6-H···O8 2.05 Å; hydrogen bond O12-H···O1 2.15 Å,1.30
3,O1-C2-C3-C4 -179°; C3-C4-C5-O6 3°; C4-C5-O6-H16 161°; C4-C5-C7-O8 39°; C5-C7-O9-H17 -177°; hydrogen bond O12-H···O1 2.14 Å,3.03
4,O1-C2-C3-C4 -176°; C3-C4-C5-O6 2°; C4-C5-O6-H16 -73°; C4-C5-C7-O8 55°; C5-C7-O9-H17 0°; hydrogen bond O9-H···O6 1.91 Å; hydrogen bond O12-H···O1 2.16 Å,3.27
5,O1-C2-C3-C4 9°; C3-C4-C5-O6 -3°; C4-C5-O6-H16 115°; C4-C5-C7-O8 -118°; C5-C7-O9-H17 -179°; hydrogen bond O6-H···O8 2.06 Å,3.45

O=C(/C=C\[C@@H](O)C(=O)O)CCO

conformer,shape,energy above the lowest (kcal/mol)
1,O1-C2-C3-C4 29°; C3-C4-C5-O6 147°; C4-C5-O6-H16 115°; C4-C5-C7-O8 -111°; C5-C7-O9-H17 4°; hydrogen bond O6-H···O8 1.99 Å; hydrogen bond O9-H···O1 1.71 Å,0.00
2,O1-C2-C3-C4 -12°; C3-C4-C5-O6 60°; C4-C5-O6-H16 -71°; C4-C5-C7-O8 42°; C5-C7-O9-H17 5°; hydrogen bond O6-H···O1 1.84 Å; hydrogen bond O9-H···O6 1.89 Å; hydrogen bond O12-H···O1 2.22 Å,1.02
3,O1-C2-C3-C4 5°; C3-C4-C5-O6 144°; C4-C5-O6-H16 127°; C4-C5-C7-O8 -124°; C5-C7-O9-H17 178°; hydrogen bond O6-H···O8 2.03 Å; hydrogen bond O12-H···O1 2.17 Å,2.85
4,O1-C2-C3-C4 22°; C3-C4-C5-O6 -65°; C4-C5-O6-H16 57°; C4-C5-C7-O8 32°; C5-C7-O9-H17 6°; hydrogen bond O6-H···O1 1.86 Å; hydrogen bond O9-H···O6 2.00 Å; hydrogen bond O12-H···O1 2.26 Å,3.04
5,O1-C2-C3-C4 -19°; C3-C4-C5-O6 65°; C4-C5-O6-H16 -71°; C4-C5-C7-O8 42°; C5-C7-O9-H17 5°; hydrogen bond O6-H···O1 1.84 Å; hydrogen bond O9-H···O6 1.89 Å,3.17

O=CC=C=CCC=O

conformer,shape,energy above the lowest (kcal/mol)
1,O1-C2-C3-C4 180°; C4-C5-C6-C7 129°; C5-C6-C7-O8 3°,0.00
2,O1-C2-C3-C4 179°; C4-C5-C6-C7 -132°; C5-C6-C7-O8 -5°,0.05
3,O1-C2-C3-C4 179°; C4-C5-C6-C7 108°; C5-C6-C7-O8 118°,0.67
4,O1-C2-C3-C4 -180°; C4-C5-C6-C7 -107°; C5-C6-C7-O8 -118°,0.69
5,O1-C2-C3-C4 1°; C4-C5-C6-C7 -116°; C5-C6-C7-O8 131°,3.67

COC(Cc1ccc(F)cc1)(OC)C1CC1

conformer,shape,energy above the lowest (kcal/mol)
1,C1-O2-C3-C4 57°; O2-C3-C4-C5 169°; C3-C4-C5-C6 78°; O2-C3-O12-C13 -64°; O2-C3-C14-C15 -45°,0.00
2,C1-O2-C3-C4 65°; O2-C3-C4-C5 64°; C3-C4-C5-C6 105°; O2-C3-O12-C13 -62°; O2-C3-C14-C15 -39°,1.06
3,C1-O2-C3-C4 69°; O2-C3-C4-C5 -67°; C3-C4-C5-C6 113°; O2-C3-O12-C13 -60°; O2-C3-C14-C15 -43°,2.52
4,C1-O2-C3-C4 178°; O2-C3-C4-C5 171°; C3-C4-C5-C6 -12°; O2-C3-O12-C13 -62°; O2-C3-C14-C15 122°,3.78
5,C1-O2-C3-C4 59°; O2-C3-C4-C5 176°; C3-C4-C5-C6 62°; O2-C3-O12-C13 -64°; O2-C3-C14-C15 -177°,3.96

CCS(=O)(=O)[C@@]1(N)CCS[C@@]1(Cc1nnn[nH]1)S(C)(=O)=O

conformer,shape,energy above the lowest (kcal/mol)
1,C1-C2-S3-O4 -74°; C2-S3-C6-N7 -174°; S3-C6-N7-H27 63°; S10-C11-C12-C13 68°; C11-C12-C13-N14 -85°,0.00
2,C1-C2-S3-O4 -176°; C2-S3-C6-N7 -177°; S3-C6-N7-H27 -54°; S10-C11-C12-C13 151°; C11-C12-C13-N14 -113°; hydrogen bond N17-H···O4 1.84 Å,0.38
3,C1-C2-S3-O4 -59°; C2-S3-C6-N7 70°; S3-C6-N7-H27 -67°; S10-C11-C12-C13 -58°; C11-C12-C13-N14 -119°; hydrogen bond N7-H···N14 2.29 Å,1.45
4,C1-C2-S3-O4 -63°; C2-S3-C6-N7 173°; S3-C6-N7-H27 74°; S10-C11-C12-C13 19°; C11-C12-C13-N14 -106°; hydrogen bond N17-H···O21 2.08 Å,2.58
5,C1-C2-S3-O4 63°; C2-S3-C6-N7 -7°; S3-C6-N7-H27 69°; S10-C11-C12-C13 -165°; C11-C12-C13-N14 96°; hydrogen bond N7-H···N14 2.12 Å; hydrogen bond N17-H···O20 2.02 Å,3.68

CCS(=O)(=O)[C@@]1(N)CCS[C@]1(Cc1nnn[nH]1)S(C)(=O)=O

conformer,shape,energy above the lowest (kcal/mol)
1,C1-C2-S3-O4 21°; C2-S3-C6-N7 -68°; S3-C6-N7-H27 171°; S10-C11-C12-C13 1°; C11-C12-C13-N14 -97°; hydrogen bond N17-H···O4 2.07 Å,0.00
2,C1-C2-S3-O4 -173°; C2-S3-C6-N7 -65°; S3-C6-N7-H27 167°; S10-C11-C12-C13 -161°; C11-C12-C13-N14 104°; hydrogen bond N17-H···O5 1.94 Å,1.00
3,C1-C2-S3-O4 -73°; C2-S3-C6-N7 29°; S3-C6-N7-H27 142°; S10-C11-C12-C13 -6°; C11-C12-C13-N14 -96°; hydrogen bond N7-H···O20 2.29 Å; hydrogen bond N17-H···O5 2.05 Å,1.75
4,C1-C2-S3-O4 -52°; C2-S3-C6-N7 172°; S3-C6-N7-H27 53°; S10-C11-C12-C13 -15°; C11-C12-C13-N14 110°; hydrogen bond N17-H···O20 2.06 Å,3.13
5,C1-C2-S3-O4 67°; C2-S3-C6-N7 175°; S3-C6-N7-H27 -68°; S10-C11-C12-C13 -63°; C11-C12-C13-N14 82°,5.31